## Deprotonation enthalpies, computed (isolated molecules, 298.15 K, machine-learned potential, ±0.5 kcal/mol)

### C1CCC2OCNC2C1

{"ion_formed": "C1CCC2OC[N-]C2C1", "atom": "N", "deprotonation_enthalpy_kcal_per_mol": 379.9}

### NNC#Cn1ccnc1

{"ion_formed": "N[N-]C#Cn1ccnc1", "atom": "N", "deprotonation_enthalpy_kcal_per_mol": 339.9}
{"ion_formed": "[NH-]NC#Cn1ccnc1", "atom": "N", "deprotonation_enthalpy_kcal_per_mol": 366.6}

### CC(=O)OC1COOC1

{"ion_formed": "[CH2-]C(=O)OC1COOC1", "atom": "C", "deprotonation_enthalpy_kcal_per_mol": 363.4}

### CC(F)C=O

{"ion_formed": "C[C-](F)C=O", "atom": "C", "deprotonation_enthalpy_kcal_per_mol": 363.5}

### CCc1cccc(S)c1

{"ion_formed": "CCc1cccc([S-])c1", "atom": "S", "deprotonation_enthalpy_kcal_per_mol": 340.1}

### CCc1cocc1O

{"ion_formed": "CCc1cocc1[O-]", "atom": "O", "deprotonation_enthalpy_kcal_per_mol": 352.0}